## Reaction enthalpies from bond strengths (calculated, isolated molecules, 298.15 K, bond dissociation enthalpies in kJ/mol, ±1.7 kJ/mol)

[SiH3]CCl + chloromethane (CCl) -> methane (C) + [SiH3]C(Cl)Cl: ΔH -5 kJ/mol
  broken: H-C in [SiH3]CCl 395, C-Cl in chloromethane (CCl) 350
  formed: H-C in methane (C) 438, C-Cl in [SiH3]C(Cl)Cl 312